## Geometry and vibrations of Cc1ncnc(C(=O)N[C@@H]2NCC[C@H](Br)N2CO)c1N, C11H17BrN6O2 (computed, isolated molecules, Å, at the energy minimum)

37
Cc1ncnc(C(=O)N[C@@H]2NCC[C@H](Br)N2CO)c1N
H -3.284 -3.169 -0.852
C 3.487 4.371 -0.525
H 2.554 0.930 -1.996
H 1.138 -2.086 -1.429
H -0.138 3.824 2.061
C 2.290 3.596 -0.076
C 1.981 2.353 -0.688
C -3.134 -2.815 1.276
N -0.716 -0.095 -0.156
H 4.408 3.820 -0.322
N 1.541 4.104 0.889
H 3.522 5.316 0.006
H -3.132 -0.667 -1.214
H 3.444 4.558 -1.599
H 1.016 -1.908 0.738
H -4.572 -2.158 -0.182
H -3.452 -3.844 1.452
H 3.681 2.217 -1.797
N -2.779 -1.144 -0.398
H 0.653 -3.642 0.837
H -3.624 -2.178 2.006
O 1.049 -0.230 -1.584
H -1.120 0.442 0.601
C 0.405 0.376 -0.713
C 0.843 1.706 -0.198
Br -1.174 -1.369 2.942
N 2.739 1.883 -1.722
C 0.492 -2.739 0.251
C -1.615 -2.743 1.446
N -0.947 -2.490 0.253
O 0.973 -2.957 -1.035
H -1.196 -3.628 1.911
C -3.508 -2.377 -0.129
N 0.088 2.238 0.778
C 0.467 3.398 1.273
C -1.353 -1.343 -0.541
H -1.029 -1.551 -1.563

Frequencies (harmonic, cm-1): 22, 27, 42, 65, 93, 106, 109, 146, 175, 187, 195, 215, 233, 252, 280, 287, 300, 327, 342, 379, 393, 416, 463, 488, 496, 505, 528, 537, 564, 587, 629, 633, 664, 676, 682, 707, 743, 778, 788, 827, 849, 895, 918, 929, 948, 986, 1003, 1027, 1057, 1060, 1062, 1087, 1112, 1144, 1152, 1168, 1173, 1192, 1199, 1233, 1238, 1263, 1274, 1282, 1309, 1333, 1341, 1366, 1373, 1408, 1414, 1420, 1437, 1448, 1460, 1481, 1484, 1485, 1490, 1492, 1494, 1515, 1525, 1554, 1586, 1613, 1647, 1690, 2998, 3004, 3028, 3060, 3064, 3090, 3102, 3106, 3136, 3150, 3163, 3204, 3541, 3552, 3563, 3650, 3698
Zero-point energy: 189.6 kcal/mol
Entropy at 298.15 K (vibrations below 60 cm^-1 counted as 60): 589.5 J/(mol K)
Rotational constants (GHz): 0.478, 0.165, 0.144